Isomers, calculated (gas phase, 298.15 K)

C6H8N2O2S (±0.9 kJ/mol)

isomer	ΔH relative to the lowest isomer listed (kJ/mol)
C[C@@]1(C(=O)O)SNC[C@H]1C#N	0
C[C@@]1(C(=O)O)SNC[C@@H]1C#N	4

C20H37N3 (±4 kJ/mol)

isomer	ΔH relative to the lowest isomer listed (kJ/mol)
CN([C@@H]1CC[C@@H]2CNCC[C@H]2C1)[C@H]1CCCC[C@@H]2CCNC[C@@H]21	0
C1CNCCCC(CCN2CNC[C@@H]3CCC[C@H]4CCC[C@]432)C1	42

C6H13FO2 (±0.8 kJ/mol)

isomer	ΔH relative to the lowest isomer listed (kJ/mol)
CC(C)[C@@H](O)[C@H](O)CF	0
CC(C)[C@@H](O)[C@@H](O)CF	3

C10H18F4N4O2 (±1.3 kJ/mol)

isomer	ΔH relative to the lowest isomer listed (kJ/mol)
CN[C@@]1(OC(F)(F)F)[C@@H](C(C)=O)CNC[C@H](NN)[C@@H]1F	0
CN[C@@]1(OC(F)(F)F)[C@H](C(C)=O)CNC[C@@H](NN)[C@@H]1F	5
CN[C@@]1(OC(F)(F)F)[C@@H](C(C)=O)CNC[C@H](NN)[C@H]1F	7
CN[C@@]1(OC(F)(F)F)[C@@H](C(C)=O)CNC[C@@H](NN)[C@H]1F	9

C6H8BrNS (±1.7 kJ/mol)

isomer	ΔH relative to the lowest isomer listed (kJ/mol)
N[C@@H](Br)Cc1cccs1	0
CC(C)c1nc(Br)cs1	4
CC(C)c1csc(Br)n1	10
N#C[C@@]1(Br)CCCCS1	32
CN(C)c1cscc1Br	81

CH4N2O (±0.6 kJ/mol)

isomer	ΔH relative to the lowest isomer listed (kJ/mol)
N/C=N\O	0
N/C=N/O	16

C8H9FN2O (±0.9 kJ/mol)

isomer	ΔH relative to the lowest isomer listed (kJ/mol)
O/N=C/CNc1cccc(F)c1	0
O/N=C\CNc1cccc(F)c1	3

C5H8FNO3 (±0.8 kJ/mol)

isomer	ΔH relative to the lowest isomer listed (kJ/mol)
O=[N+]([O-])[C@@H]1CCC[C@@H](F)O1	0
O=[N+]([O-])[C@@H]1CCC[C@H](F)O1	12